# Geometry, calculated (isolated molecules, Å, at the energy minimum)

## C=C[C@H]1CC[C@@H](NS(=O)(=O)c2cnnc(P(C)C)c2)CN1, C13H21N4O2PS

42
C13H21N4O2PS
S 1.573 -0.902 1.709
H -0.311 0.704 3.275
H 0.746 -1.562 -0.245
C -2.748 -3.432 -3.743
C -1.660 -0.920 0.089
H -0.199 -3.788 -0.833
H 1.802 6.524 -0.352
H -1.013 -1.467 2.082
C 1.609 1.640 0.673
H -1.687 -4.704 -0.643
H -2.376 -3.300 1.255
N -0.346 2.553 2.395
H 4.019 4.791 -0.887
O 2.862 -0.987 1.107
C 1.082 0.798 1.622
C -1.339 -3.246 0.915
H 3.764 4.145 0.747
C -1.247 -3.713 -0.534
H 2.374 1.297 -0.010
P 1.713 4.143 -0.622
C 1.346 5.720 0.226
N -1.395 -1.401 -1.262
H -3.031 -2.756 -1.255
C -1.952 -2.741 -1.480
H 3.901 3.055 -0.650
H -0.726 -3.142 -3.256
H -3.778 -3.416 -3.413
H -2.725 -0.971 0.355
H -0.742 -3.883 1.566
C 3.520 4.015 -0.307
H 1.731 5.734 1.244
O 1.317 -1.321 3.046
C -0.873 -1.799 1.054
C -1.754 -3.126 -2.911
H -1.340 0.119 0.166
H 0.271 5.876 0.256
N 0.559 -1.706 0.741
H -2.558 -3.710 -4.770
C 1.122 2.956 0.644
C 0.109 1.309 2.484
N 0.158 3.375 1.471
H -1.778 -0.761 -1.946

Rotational constants (GHz): 0.396, 0.144, 0.125

## CC(C)(C)C[C@H](Cc1ccccc1)N=O, C13H19NO

34
C13H19NO
C -2.306 -0.298 2.199
H -0.234 -1.997 2.631
H -1.825 0.621 2.538
H 0.541 -1.883 1.056
C 3.495 0.997 -0.480
H 2.528 -0.569 -1.579
H -0.707 0.831 0.333
O -1.236 -2.239 -2.661
H 0.425 -0.452 2.082
C 3.386 2.286 0.035
H -2.456 -0.941 3.068
H 4.408 0.435 -0.340
H -0.650 1.258 -2.359
C 1.250 1.144 -1.373
C -0.100 -1.353 1.761
H -3.287 -0.039 1.797
H -1.551 -2.864 0.013
C -1.269 -0.033 -0.029
C -1.455 -1.004 1.146
C 2.435 0.433 -1.177
H -2.373 -2.913 1.568
H -3.109 -2.057 0.208
C 2.212 3.004 -0.157
H 4.211 2.727 0.576
C -2.163 -2.282 0.703
H 2.119 4.007 0.236
N -1.588 -1.196 -2.165
C 1.152 2.434 -0.856
C 0.099 0.507 -2.102
H -2.247 0.336 -0.353
H 0.240 2.998 -1.005
C -0.567 -0.592 -1.258
H 0.168 -1.364 -1.022
H 0.451 0.060 -3.034

Rotational constants (GHz): 0.851, 0.385, 0.318

## NC(=O)c1ccncc1NC[C@H]1CCSC1, C11H15N3OS

31
C11H15N3OS
N -1.417 0.751 2.817
H 0.007 -3.488 -2.896
C -0.927 2.116 0.418
H -1.566 4.573 -0.156
H -3.063 1.973 3.055
H 2.741 -2.961 -0.126
C -0.394 0.428 2.041
C 1.696 -3.076 0.165
H 1.487 -1.718 -2.177
C -0.081 1.058 0.815
H -0.015 -1.822 0.463
N 1.010 0.691 0.080
S 0.924 -4.376 -0.853
C 0.918 -1.793 -0.108
C -0.047 -3.194 -1.851
C 1.715 -0.554 0.293
H -0.112 -1.024 -1.873
H 2.033 -0.626 1.334
H 1.656 -3.369 1.213
C -2.223 1.741 2.415
N -1.265 4.072 -0.970
C -0.679 2.849 -0.852
O -0.008 2.385 -1.766
H 2.626 -0.511 -0.307
H -1.086 -3.221 -1.529
H -2.712 3.203 0.946
H -1.006 4.604 -1.781
H 1.005 1.067 -0.857
C 0.569 -1.828 -1.591
C -2.010 2.435 1.239
H 0.226 -0.384 2.397

Rotational constants (GHz): 0.858, 0.250, 0.218

## N#CC/C=C/[C@H]1C[C@@H]1c1ccc(Cl)cc1, C13H12ClN

27
C13H12ClN
C 3.093 0.175 0.012
H 4.523 1.711 0.469
H 3.192 -0.487 0.864
H -1.749 -1.985 -0.472
H -0.041 -2.084 1.016
C -1.739 0.022 0.313
H -2.098 2.012 1.028
C 1.954 0.226 -0.678
H -4.162 -2.014 -0.947
Cl -6.175 -0.051 -0.563
C 0.723 -0.525 -0.357
H -4.524 1.973 0.550
H 1.254 -1.033 1.741
H 1.897 0.878 -1.545
C -0.288 0.083 0.603
C 0.496 -1.148 0.982
C -2.543 1.127 0.593
H 0.269 -1.031 -1.200
H 0.038 0.999 1.076
C -3.702 -1.137 -0.516
C -2.341 -1.108 -0.244
N 6.421 -0.479 -0.706
H 4.107 1.591 -1.236
C 4.295 1.009 -0.335
C -4.477 -0.022 -0.227
C -3.908 1.114 0.329
C 5.487 0.184 -0.550

Rotational constants (GHz): 2.616, 0.145, 0.143

## N#CC/C=C\[C@H]1C[C@H]1c1ccc(Cl)cc1, C13H12ClN

27
C13H12ClN
H -2.138 1.028 1.429
Cl -1.454 -4.307 -2.510
C -0.213 -0.058 1.547
C 2.124 2.669 -0.635
H -3.143 -2.933 -0.693
N 3.455 0.525 0.080
C 0.736 2.296 -1.107
C -0.179 1.716 -0.326
H 0.507 2.489 -2.146
H 1.484 -1.282 -0.125
C -1.848 -1.580 0.377
C 0.470 -1.645 -0.244
H 2.674 3.181 -1.422
C -2.136 -2.565 -0.564
H 2.087 3.343 0.221
H -1.203 1.341 2.961
C -0.549 -1.107 0.546
H 0.473 -0.378 2.320
C 0.016 1.380 1.093
H 0.824 1.888 1.599
C 2.890 1.482 -0.240
H -1.130 1.443 -0.768
H -2.647 -1.184 0.989
H 0.987 -3.044 -1.796
C 0.199 -2.630 -1.184
C -1.182 1.012 1.933
C -1.107 -3.080 -1.336

Rotational constants (GHz): 0.926, 0.291, 0.253

## N#CC/C=C\[C@H]1C[C@@H]1c1ccc(Cl)cc1, C13H12ClN

27
C13H12ClN
H -0.312 2.079 0.580
Cl 1.047 -2.898 4.579
H 0.384 -0.219 -1.323
H -0.803 2.603 -1.884
C 0.844 -1.702 3.342
C -1.506 -0.536 -3.216
C 0.238 0.839 -1.150
N -2.535 -1.877 -1.212
H -0.942 -2.605 2.573
C -2.091 -1.299 -2.109
C 1.769 -0.673 3.230
C 0.522 0.214 1.351
H -0.494 -0.908 -3.377
H 2.320 1.081 2.134
H -1.228 -0.908 0.800
H 2.367 1.034 -0.547
C 1.601 0.278 2.231
H -2.197 1.554 -3.504
C -0.237 -1.792 2.476
C 0.336 1.257 0.302
C -0.722 1.530 -2.021
H 1.559 2.619 -0.957
C 1.447 1.592 -0.641
C -1.504 0.950 -2.935
H 2.605 -0.624 3.911
H -2.075 -0.756 -4.116
C -0.393 -0.831 1.484

Rotational constants (GHz): 1.023, 0.261, 0.215